Reaction thermochemistry (computed, isolated molecules, 298.15 K, from a machine-learned potential, ±0.03 eV)

{"reaction": "CC(=O)C1CC(C(C)=O)C(=O)O1 + hydroxylamine, NO = CC(=O)C1CC(C(C)=NO)C(=O)O1 + water, O", "type": "oxime formation", "reaction_enthalpy_ev": -0.446, "delta_g_ev": -0.388, "log10_k": 6.6}
{"reaction": "CC(=O)C1CC(C(C)=O)C(=O)O1 + chlorine, ClCl = CC(=O)C1CC(C(=O)CCl)C(=O)O1 + hydrogen chloride, Cl", "type": "chlorination of a saturated carbon", "reaction_enthalpy_ev": -1.051, "delta_g_ev": -1.014, "log10_k": 17.1}
{"reaction": "CC(=O)C1CC(C(N)=O)OC1=O + hydroxylamine, NO = CC(=NO)C1CC(C(N)=O)OC1=O + water, O", "type": "oxime formation", "reaction_enthalpy_ev": -0.444, "delta_g_ev": -0.380, "log10_k": 6.4}
{"reaction": "CC(=O)C1CC(C(N)=O)OC1=O + chlorine, ClCl = CC(=O)C1CC(Cl)(C(N)=O)OC1=O + hydrogen chloride, Cl", "type": "chlorination of a saturated carbon", "reaction_enthalpy_ev": -1.234, "delta_g_ev": -1.205, "log10_k": 20.4}
{"reaction": "CC(=O)C1CC(C)C(=O)O1 + methane, C = CC1CC(C)C(=O)O1 + acetaldehyde, CC=O", "type": "exchange of groups with methane", "reaction_enthalpy_ev": 0.264, "delta_g_ev": 0.181, "log10_k": -3.1}
{"reaction": "CC(=O)C1CC(C)C(=O)O1 + hydrogen cyanide, C#N = CC1CC(C(C)(O)C#N)OC1=O", "type": "addition of hydrogen cyanide to the carbonyl group", "reaction_enthalpy_ev": -0.560, "delta_g_ev": -0.050, "log10_k": 0.8}
{"reaction": "CC(=O)C1CC(C=O)C(=O)O1 + methanol, CO = COC(O)C1CC(C(C)=O)OC1=O", "type": "addition of methanol to the carbonyl group", "reaction_enthalpy_ev": -0.715, "delta_g_ev": -0.120, "log10_k": 2.0}
{"reaction": "CC(=O)C1CC(C=O)C(=O)O1 + methanol, CO = COC(C)(O)C1CC(C=O)C(=O)O1", "type": "addition of methanol to the carbonyl group", "reaction_enthalpy_ev": -0.598, "delta_g_ev": 0.010, "log10_k": -0.2}
{"reaction": "CC(=O)C1CC(C=O)OC1=O + water, O = CC(O)(O)C1CC(C=O)OC1=O", "type": "hydration of the carbonyl group", "reaction_enthalpy_ev": -0.370, "delta_g_ev": 0.149, "log10_k": -2.5}
{"reaction": "CC(=O)C1CC(C=O)OC1=O + hydrogen cyanide, C#N = CC(O)(C#N)C1CC(C=O)OC1=O", "type": "addition of hydrogen cyanide to the carbonyl group", "reaction_enthalpy_ev": -0.484, "delta_g_ev": 0.036, "log10_k": -0.6}
{"reaction": "CC(=O)C1CC(Cl)C(=O)O1 = CC(=O)C1C=CC(=O)O1 + hydrogen chloride, Cl", "type": "loss of hydrogen chloride", "reaction_enthalpy_ev": 0.327, "delta_g_ev": -0.145, "log10_k": 2.5}
{"reaction": "CC(=O)C1CC(Cl)C(=O)O1 + water, O = CC(=O)C1CC(O)C(=O)O1 + hydrogen chloride, Cl", "type": "exchange of chlorine for hydroxyl", "reaction_enthalpy_ev": 0.079, "delta_g_ev": 0.090, "log10_k": -1.5}
{"reaction": "CC(=O)C1CC(Cl)OC1=O + water, O = CC(=O)C1CC(O)OC1=O + hydrogen chloride, Cl", "type": "exchange of chlorine for hydroxyl", "reaction_enthalpy_ev": -0.166, "delta_g_ev": -0.098, "log10_k": 1.7}
{"reaction": "CC(=O)C1CC(Cl)OC1=O + methylamine, CN = CN=C(C)C1CC(Cl)OC1=O + water, O", "type": "imine formation with methylamine", "reaction_enthalpy_ev": -0.061, "delta_g_ev": -0.014, "log10_k": 0.2}
{"reaction": "CC(=O)C1CC(N(C)C)C(=O)O1 + chlorine, ClCl = CC(=O)C1(Cl)CC(N(C)C)C(=O)O1 + hydrogen chloride, Cl", "type": "chlorination of a saturated carbon", "reaction_enthalpy_ev": -1.350, "delta_g_ev": -1.321, "log10_k": 22.3}
{"reaction": "CC(=O)C1CC(N(C)C)C(=O)O1 + methylamine, CN = CN=C(C)C1CC(N(C)C)C(=O)O1 + water, O", "type": "imine formation with methylamine", "reaction_enthalpy_ev": -0.079, "delta_g_ev": -0.033, "log10_k": 0.6}